Enthalpies of homolysis, computed (gas phase, 298.15 K, machine-learned potential, ±1.9 kJ/mol)

NC(=O)C1CNCN1

bond,radicals formed,enthalpy of homolysis (kJ/mol)
C-N,[NH2] (amino radical) + O=[C]C1CNCN1,425
C-C,N[C]=O + [CH]1CNCN1,351
N-H,[NH]C(=O)C1CNCN1 + [H] (hydrogen atom),485
C-H,NC(=O)[C]1CNCN1 + [H] (hydrogen atom),353
C-H,NC(=O)C1[CH]NCN1 + [H] (hydrogen atom),391
N-H,NC(=O)C1C[N]CN1 + [H] (hydrogen atom),388
C-H,NC(=O)C1CN[CH]N1 + [H] (hydrogen atom),385
N-H,NC(=O)C1CNC[N]1 + [H] (hydrogen atom),391

NC(=O)C1CNNC1

bond,radicals formed,enthalpy of homolysis (kJ/mol)
C-N,[NH2] (amino radical) + O=[C]C1CNNC1,415
C-C,N[C]=O + [CH]1CNNC1,360
N-H,[NH]C(=O)C1CNNC1 + [H] (hydrogen atom),470
C-H,NC(=O)[C]1CNNC1 + [H] (hydrogen atom),389
C-H,NC(=O)C1[CH]NNC1 + [H] (hydrogen atom),387
N-H,NC(=O)C1C[N]NC1 + [H] (hydrogen atom),324

NC(=O)C1CNOC1

bond,radicals formed,enthalpy of homolysis (kJ/mol)
C-N,[NH2] (amino radical) + O=[C]C1CNOC1,420
C-C,N[C]=O + [CH]1CNOC1,370
N-H,[NH]C(=O)C1CNOC1 + [H] (hydrogen atom),478
C-H,NC(=O)[C]1CNOC1 + [H] (hydrogen atom),395
C-H,NC(=O)C1[CH]NOC1 + [H] (hydrogen atom),395
N-H,NC(=O)C1C[N]OC1 + [H] (hydrogen atom),332
C-H,NC(=O)C1[CH]ONC1 + [H] (hydrogen atom),398